# Computed effects of one substituent (gas phase, 298.15 K, ±2 kJ/mol)

## Addition of methanol to the carbonyl group with CO

substituent	molecule	product	reaction enthalpy (kJ/mol)
mercapto	C=Cc1cccc(C(=O)CS)c1	C=Cc1cccc(C(O)(CS)OC)c1	-49.3
acetamido	C=Cc1cccc(C(=O)CNC(C)=O)c1	C=Cc1cccc(C(O)(CNC(C)=O)OC)c1	-41.0
vinyl	C=CCC(=O)c1cccc(C=C)c1	C=CCC(O)(OC)c1cccc(C=C)c1	-40.9
trifluoromethyl	C=Cc1cccc(C(=O)CC(F)(F)F)c1	C=Cc1cccc(C(O)(CC(F)(F)F)OC)c1	-37.9
methylthio	C=Cc1cccc(C(=O)CSC)c1	C=Cc1cccc(C(O)(CSC)OC)c1	-35.1
methylsulfonyl	C=Cc1cccc(C(=O)CS(C)(=O)=O)c1	C=Cc1cccc(C(O)(CS(C)(=O)=O)OC)c1	-34.7
hydroxymethyl	C=Cc1cccc(C(=O)CCO)c1	C=Cc1cccc(C(O)(CCO)OC)c1	-33.0
H	C=Cc1cccc(C(C)=O)c1	C=Cc1cccc(C(C)(O)OC)c1	-30.1

## Bond dissociation enthalpy

substituent	molecule	product	bond dissociation enthalpy (kJ/mol)
dimethylamino	CC#Cc1ccc(N(C)C)cc1	CC#Cc1[c]cc(N(C)C)cc1 + [H]	473.8
trimethylsilyl	CC#Cc1ccc([Si](C)(C)C)cc1	CC#Cc1[c]cc([Si](C)(C)C)cc1 + [H]	473.9
cyclobutyl	CC#Cc1ccc(C2CCC2)cc1	CC#Cc1[c]cc(C2CCC2)cc1 + [H]	474.9
methyl	CC#Cc1ccc(C)cc1	CC#Cc1[c]cc(C)cc1 + [H]	475.2
2-hydroxyethyl	CC#Cc1ccc(CCO)cc1	CC#Cc1[c]cc(CCO)cc1 + [H]	475.7
chloromethyl	CC#Cc1ccc(CCl)cc1	CC#Cc1[c]cc(CCl)cc1 + [H]	476.8
fluoro	CC#Cc1ccc(F)cc1	CC#Cc1[c]cc(F)cc1 + [H]	477.3
cyano	CC#Cc1ccc(C#N)cc1	CC#Cc1[c]cc(C#N)cc1 + [H]	478.9

substituent	molecule	product	bond dissociation enthalpy (kJ/mol)
aminomethyl	Cc1cccc(C(=O)OCCN)c1	Cc1cccc(C(=O)O[CH]CN)c1 + [H]	409.8
ethyl	CCCOC(=O)c1cccc(C)c1	CC[CH]OC(=O)c1cccc(C)c1 + [H]	410.0
isopropyl	Cc1cccc(C(=O)OCC(C)C)c1	Cc1cccc(C(=O)O[CH]C(C)C)c1 + [H]	410.6
benzyl	Cc1cccc(C(=O)OCCc2ccccc2)c1	Cc1cccc(C(=O)O[CH]Cc2ccccc2)c1 + [H]	411.5
H	COC(=O)c1cccc(C)c1	[CH2]OC(=O)c1cccc(C)c1 + [H]	414.7
trifluoromethyl	Cc1cccc(C(=O)OCC(F)(F)F)c1	Cc1cccc(C(=O)O[CH]C(F)(F)F)c1 + [H]	416.4
methylsulfonyl	Cc1cccc(C(=O)OCS(C)(=O)=O)c1	Cc1cccc(C(=O)O[CH]S(C)(=O)=O)c1 + [H]	420.5
fluoro	Cc1cccc(C(=O)OCF)c1	Cc1cccc(C(=O)O[CH]F)c1 + [H]	423.4